## Isomers, computed (gas phase, 298.15 K, machine-learned potential, ±1 kJ/mol)

### C12H24Si

isomer: ΔH relative to the lowest isomer listed (kJ/mol)
- C[Si](C)(C)[C@H]1CC[C@H](C2CC2)CC1: 0.0
- C[Si](C)(C)[C@H]1CC[C@@H](C2CC2)CC1: 6.2

### C6H12BClO2

- OB(O)[C@@H]1CC[C@@H](CCl)C1: 0.0
- OB(O)[C@@H]1CC[C@H](CCl)C1: 1.2

### C12H14O2S

- C=C[C@@H](S/C=C\CC(C)=O)c1ccco1: 0.0
- C=C[C@@H](S/C=C/CC(C)=O)c1ccco1: 3.9

### C8H14N2OS

- CC(C)[C@@H](S)[C@@H](C)c1cnon1: 0.0
- CC(C)[C@@H](S)[C@H](C)c1cnon1: 0.1

### C11H15N5O

- CN(C)c1cc(N)c(C/C=N\O)c2[nH]cnc12: 0.0
- CN(C)c1cc(N)c(C/C=N/O)c2[nH]cnc12: 3.4

### C11H14O2

- CC(C)CC(=O)/C=C/c1ccco1: 0.0
- CC(C)CC(=O)/C=C\c1ccco1: 12.7